**Electron affinities of radicals, computed (isolated molecules, 298.15 K, ±1.7 kJ/mol)**

radical: anion; electron affinity (kJ/mol)
CCC([S])Cl: CCC([S-])Cl; 258